## Reaction energies, calculated (isolated molecules, 298.15 K, machine-learned potential, ±0.6 kcal/mol)

reaction: heat of reaction (kcal/mol)
2-vinylthiophene (C=Cc1cccs1) + 1,3-butadiene (C=CC=C) ⇌ C1=CCC(c2cccs2)CC1: -36.9
2-vinylthiophene (C=Cc1cccs1) + nitric acid (O[N+](=O)[O-]) ⇌ C=Cc1ccc([N+](=O)[O-])s1 + water (O): -26.7
2-vinylthiophene (C=Cc1cccs1) + hydrogen bromide (Br) ⇌ BrCCc1cccs1: -13.8
2-vinylthiophene (C=Cc1cccs1) + bromine (BrBr) ⇌ BrCC(Br)c1cccs1: -25.0
NCNC(=O)CBr + methane (C) ⇌ bromoethane (CCBr) + NCNC=O: 7.1
NCNC(=O)CBr + chlorine (ClCl) ⇌ NCNC(=O)C(Cl)Br + hydrogen chloride (Cl): -23.6
NCNC(=O)CBr + chlorine (ClCl) ⇌ NC(Cl)NC(=O)CBr + hydrogen chloride (Cl): -30.8
CBCC#N + methane (C) ⇌ CBC + acetonitrile (CC#N): 2.6
CBCC#N + water (O) ⇌ CBCC(N)=O: -16.1
C=C(OC)C1CC1 + bromine (BrBr) ⇌ COC(Br)(CBr)C1CC1: -27.7
C=C(OC)C1CC1 + water (O) ⇌ COC(C)(O)C1CC1: -16.1
C=C(OC)C1CC1 + chlorine (ClCl) ⇌ C=C(OCCl)C1CC1 + hydrogen chloride (Cl): -30.0
C=C(OC)C1CC1 + water (O) ⇌ COC(CO)C1CC1: -5.3
O=C1CC(C(F)F)N1 + chlorine (ClCl) ⇌ O=C1CC(C(F)(F)Cl)N1 + hydrogen chloride (Cl): -29.6
O=C1CC(C(F)F)N1 + chlorine (ClCl) ⇌ O=C1CC(Cl)(C(F)F)N1 + hydrogen chloride (Cl): -29.0
O=C1CC(C(F)F)N1 + methane (C) ⇌ CC1CC(=O)N1 + FCF: 6.8
O=[N+]([O-])C1CCN(F)C1 + chlorine (ClCl) ⇌ O=[N+]([O-])C1CCN(F)C1Cl + hydrogen chloride (Cl): -24.7
O=[N+]([O-])C1CCN(F)C1 + chlorine (ClCl) ⇌ O=[N+]([O-])C1CN(F)CC1Cl + hydrogen chloride (Cl): -25.9
O=[N+]([O-])C1CCN(F)C1 + 3 hydrogen ([H][H]) ⇌ NC1CCN(F)C1 + 2 water (O): -103.2
ON=Cc1ccccn1 + hydrogen ([H][H]) ⇌ ONCc1ccccn1: -13.0
ON=Cc1ccccn1 + chlorine (ClCl) ⇌ ON=Cc1cccc(Cl)n1 + hydrogen chloride (Cl): -30.5
ON=Cc1ccccn1 + chlorine (ClCl) ⇌ ON=Cc1ncccc1Cl + hydrogen chloride (Cl): -24.4
Cc1cn(C(C)C)nn1 + chlorine (ClCl) ⇌ Cc1cn(C(C)(C)Cl)nn1 + hydrogen chloride (Cl): -29.4
Cc1cn(C(C)C)nn1 + methane (C) ⇌ ethane (CC) + CCn1cc(C)nn1: 5.5
Cc1cn(C(C)C)nn1 + chlorine (ClCl) ⇌ Cc1cn(C(C)CCl)nn1 + hydrogen chloride (Cl): -27.5
Cc1cn(C(C)C)nn1 + chlorine (ClCl) ⇌ Cc1nnn(C(C)C)c1Cl + hydrogen chloride (Cl): -26.1
CC#CC=NOC(C)=O + hydrogen ([H][H]) ⇌ CC=CC=NOC(C)=O: -43.6
CC#CC=NOC(C)=O + chlorine (ClCl) ⇌ CC(=O)ON=CC#CCCl + hydrogen chloride (Cl): -22.9
CC#CC=NOC(C)=O + methane (C) ⇌ ethane (CC) + CC#CC=NOC=O: 8.4
CC#CC=NOC(C)=O + chlorine (ClCl) ⇌ CC#CC=NOC(=O)CCl + hydrogen chloride (Cl): -22.8
C#CCOC(=O)COC + chlorine (ClCl) ⇌ C#CC(Cl)OC(=O)COC + hydrogen chloride (Cl): -26.6
C#CCOC(=O)COC + methane (C) ⇌ acetylene (C#C) + CCOC(=O)COC: 2.1
C#CCOC(=O)COC + hydrogen ([H][H]) ⇌ C=CCOC(=O)COC: -43.2
C#CCOC(=O)COC + water (O) ⇌ hydroxymethylacetylene (C#CCO) + COCC(=O)O: 3.0
CC(C)CC(=O)N=[N+]=[N-] + acetylene (C#C) ⇌ CC(C)CC(=O)n1ccnn1: -60.1
CC(C)CC(=O)N=[N+]=[N-] + methane (C) ⇌ CC(=O)N=[N+]=[N-] + isobutane (CC(C)C): 2.8
CC(C)CC(=O)N=[N+]=[N-] ⇌ CC(C)CN=C=O + nitrogen (N#N): -53.9
CC(C)CC(=O)N=[N+]=[N-] + methane (C) ⇌ ethane (CC) + CCCC(=O)N=[N+]=[N-]: 4.4
C#CCCCNC(C)=O + methane (C) ⇌ C#CCCC + N-methylacetamide (CNC(C)=O): 5.5
C#CCCCNC(C)=O + chlorine (ClCl) ⇌ C#CC(Cl)CCNC(C)=O + hydrogen chloride (Cl): -26.3
C#CCCCNC(C)=O + water (O) ⇌ C#CCCCN + acetic acid (CC(=O)O): 6.5
C#CCCCNC(C)=O + hydrogen ([H][H]) ⇌ C=CCCCNC(C)=O: -39.4